Calculated effects of one substituent (isolated molecules)

**Length of the C=O bond**

{"substituent": "formyl", "molecule": "O=C=C(C=O)CO", "length_of_the_c_o_bond_angstrom": 1.154}
{"substituent": "acetyl", "molecule": "CC(=O)C(=C=O)CO", "length_of_the_c_o_bond_angstrom": 1.156}
{"substituent": "4-pyridyl", "molecule": "O=C=C(CO)c1ccncc1", "length_of_the_c_o_bond_angstrom": 1.159}
{"substituent": "2-thienyl", "molecule": "O=C=C(CO)c1cccs1", "length_of_the_c_o_bond_angstrom": 1.161}
{"substituent": "acetoxy", "molecule": "CC(=O)OC(=C=O)CO", "length_of_the_c_o_bond_angstrom": 1.161}
{"substituent": "H", "molecule": "O=C=CCO", "length_of_the_c_o_bond_angstrom": 1.161}

{"substituent": "nitro", "molecule": "CC(=O)NCC(=O)C[N+](=O)[O-]", "length_of_the_c_o_bond_angstrom": 1.204}
{"substituent": "ethynyl", "molecule": "C#CCC(=O)CNC(C)=O", "length_of_the_c_o_bond_angstrom": 1.210}
{"substituent": "vinyl", "molecule": "C=CCC(=O)CNC(C)=O", "length_of_the_c_o_bond_angstrom": 1.211}
{"substituent": "phenyl", "molecule": "CC(=O)NCC(=O)Cc1ccccc1", "length_of_the_c_o_bond_angstrom": 1.212}
{"substituent": "isopropyl", "molecule": "CC(=O)NCC(=O)CC(C)C", "length_of_the_c_o_bond_angstrom": 1.212}
{"substituent": "hydroxy", "molecule": "CC(=O)NCC(=O)CO", "length_of_the_c_o_bond_angstrom": 1.213}
{"substituent": "silyl", "molecule": "CC(=O)NCC(=O)C[SiH3]", "length_of_the_c_o_bond_angstrom": 1.214}
{"substituent": "hydroxymethyl", "molecule": "CC(=O)NCC(=O)CCO", "length_of_the_c_o_bond_angstrom": 1.216}

**Length of the N-S bond**

{"substituent": "trifluoromethyl", "molecule": "O=S(=O)(NCCO)c1cccc(C(F)(F)F)c1", "length_of_the_n_s_bond_angstrom": 1.626}
{"substituent": "acetamido", "molecule": "CC(=O)Nc1cccc(S(=O)(=O)NCCO)c1", "length_of_the_n_s_bond_angstrom": 1.627}
{"substituent": "chloro", "molecule": "O=S(=O)(NCCO)c1cccc(Cl)c1", "length_of_the_n_s_bond_angstrom": 1.628}
{"substituent": "cyano", "molecule": "N#Cc1cccc(S(=O)(=O)NCCO)c1", "length_of_the_n_s_bond_angstrom": 1.629}
{"substituent": "ethynyl", "molecule": "C#Cc1cccc(S(=O)(=O)NCCO)c1", "length_of_the_n_s_bond_angstrom": 1.633}
{"substituent": "acetoxy", "molecule": "CC(=O)Oc1cccc(S(=O)(=O)NCCO)c1", "length_of_the_n_s_bond_angstrom": 1.633}
{"substituent": "aminomethyl", "molecule": "NCc1cccc(S(=O)(=O)NCCO)c1", "length_of_the_n_s_bond_angstrom": 1.635}
{"substituent": "methyl", "molecule": "Cc1cccc(S(=O)(=O)NCCO)c1", "length_of_the_n_s_bond_angstrom": 1.635}